**Enthalpies of isomers, calculated (isolated molecules, 298.15 K)**

C10H10Br2ClF3N2O3 (±1.3 kJ/mol)

isomer: ΔH relative to the lowest isomer listed (kJ/mol)
CN(CBr)[C@]1([C@H](Br)Oc2ccno2)[C@@H](OC(F)(F)F)[C@H]1Cl: 0.0
CN(CBr)[C@]1([C@H](Br)Oc2ccno2)[C@@H](Cl)[C@H]1OC(F)(F)F: 0.5
CN(CBr)[C@]1([C@H](Br)Oc2ccno2)[C@@H](Cl)[C@@H]1OC(F)(F)F: 4.4
CN(CBr)[C@]1([C@H](Br)Oc2ccno2)[C@H](Cl)[C@H]1OC(F)(F)F: 6.0

C10H20N2O3 (±3 kJ/mol)

CO[C@H]1C[C@H](O)[C@@H](O)[C@]2(CN)CCN[C@H]12: 0.0
N[C@]12COCN[C@H]1C[C@@H](O)CCC[C@H]2O: 7.2
CO[C@H]1OCCC[C@](CN)(C(C)=O)[C@H]1N: 13.4

C8H15O3PS (±1 kJ/mol)

C=C(CO/C=C/S(C)(=O)=O)P(C)C: 0.0
C=C(CO/C=C\S(C)(=O)=O)P(C)C: 8.6

C11H19P (±0.9 kJ/mol)

C#CC[C@@H]1CC[C@@H](P(C)C)CC1: 0.0
C#CC[C@@H]1CC[C@H](P(C)C)CC1: 6.7